# Calculated enthalpies of isomers (gas phase, 298.15 K)

## C12H15NO2 (±0.2 kcal/mol)

{"isomer": "CC(C)/C=C\\C(=O)OCc1ccncc1", "relative_enthalpy_kcal_per_mol": 2.0}
{"isomer": "CC(C)/C=C/C(=O)OCc1ccncc1", "relative_enthalpy_kcal_per_mol": 0.0}

## C15H20OS (±0.3 kcal/mol)

{"isomer": "O[C@H](C1CCCC1)[C@@H]1CCSc2ccccc21", "relative_enthalpy_kcal_per_mol": 0.3}
{"isomer": "O[C@H](C1CCCC1)[C@H]1CCSc2ccccc21", "relative_enthalpy_kcal_per_mol": 0.0}

## C10H13ClN2 (±0.2 kcal/mol)

{"isomer": "C/N=C(/CCCl)c1ccc(N)cc1", "relative_enthalpy_kcal_per_mol": 0.0}
{"isomer": "C/N=C(\\CCCl)c1ccc(N)cc1", "relative_enthalpy_kcal_per_mol": 0.1}

## C7H8F3NO3 (±0.6 kcal/mol)

{"isomer": "C=C(CO/C=C\\C(N)=O)OC(F)(F)F", "relative_enthalpy_kcal_per_mol": 0.0}
{"isomer": "C=C(CO/C=C\\OC(F)(F)F)C(N)=O", "relative_enthalpy_kcal_per_mol": 3.5}
{"isomer": "O=[N+]([O-])[C@H]1C=CCC[C@@H]1OC(F)(F)F", "relative_enthalpy_kcal_per_mol": 42.8}
{"isomer": "C=C[C@H](OC/C=C/C(F)(F)F)[N+](=O)[O-]", "relative_enthalpy_kcal_per_mol": 74.1}

## C7H12N4 (±0.5 kcal/mol)

{"isomer": "CN(C)c1ccncc1NN", "relative_enthalpy_kcal_per_mol": 6.2}
{"isomer": "CN(C)c1cccnc1NN", "relative_enthalpy_kcal_per_mol": 0.0}

## C13H24N7O2PS (±0.3 kcal/mol)

{"isomer": "CN(CC#N)C[P@](C)Oc1nnn(CS[C@@H]2CCN[C@H](O)CC2)n1", "relative_enthalpy_kcal_per_mol": 3.0}
{"isomer": "CN(CC#N)C[P@](C)Oc1nnn(CS[C@H]2CCN[C@@H](O)CC2)n1", "relative_enthalpy_kcal_per_mol": 4.7}
{"isomer": "CN(CC#N)C[P@](C)Oc1nnn(CS[C@@H]2CCN[C@@H](O)CC2)n1", "relative_enthalpy_kcal_per_mol": 0.0}
{"isomer": "CN(CC#N)C[P@](C)Oc1nnn(CS[C@H]2CCN[C@H](O)CC2)n1", "relative_enthalpy_kcal_per_mol": 4.1}

## C12H9NO (±0.6 kcal/mol)

{"isomer": "N#Cc1ccc2cccc(CO)c2c1", "relative_enthalpy_kcal_per_mol": 1.1}
{"isomer": "C#C/C=C/OCc1ccc(C#N)cc1", "relative_enthalpy_kcal_per_mol": 66.2}
{"isomer": "N#CCc1ccc(-c2ccco2)cc1", "relative_enthalpy_kcal_per_mol": 16.0}
{"isomer": "N#Cc1cccc2ccc(CO)cc12", "relative_enthalpy_kcal_per_mol": 0.0}
{"isomer": "C#Cc1cc2cccc(C(C)=O)c2[nH]1", "relative_enthalpy_kcal_per_mol": 26.2}
{"isomer": "C=C/C=C(/C=O)c1ccc(C#N)cc1", "relative_enthalpy_kcal_per_mol": 29.9}
{"isomer": "O=Cc1cncc(-c2ccccc2)c1", "relative_enthalpy_kcal_per_mol": 5.9}
{"isomer": "C#CCC(=O)Nc1cccc(C#C)c1", "relative_enthalpy_kcal_per_mol": 66.9}
{"isomer": "N#Cc1ccc(/C=C/C=C/C=O)cc1", "relative_enthalpy_kcal_per_mol": 27.7}
{"isomer": "N#Cc1ccc(C2=C[C@H]2[C@@H]2CO2)cc1", "relative_enthalpy_kcal_per_mol": 85.2}
{"isomer": "C#Cc1ccc(-c2ccc(N)cc2)o1", "relative_enthalpy_kcal_per_mol": 45.8}
{"isomer": "C#CC[C@H](C=O)c1ccc(C#N)cc1", "relative_enthalpy_kcal_per_mol": 50.7}

## C17H23N3O2 (±0.9 kcal/mol)

{"isomer": "NC(=O)[C@@H]1CC[C@@H](Nc2ccccc2C(=O)NC2CC2)CC1", "relative_enthalpy_kcal_per_mol": 0.3}
{"isomer": "C(=N\\[C@H]1CCCc2ccccc21)/[C@]12NNC[C@H]1CCOCO2", "relative_enthalpy_kcal_per_mol": 54.9}
{"isomer": "COCN(C[C@H](C)/N=C/c1ccccc1)c1[nH]ccc1OC", "relative_enthalpy_kcal_per_mol": 60.0}
{"isomer": "C[C@H](c1ccn[nH]1)[C@@H](/C=N/O)Oc1ccc(C(C)(C)C)cc1", "relative_enthalpy_kcal_per_mol": 61.7}
{"isomer": "CCOc1ccc(C=O)c(/N=N/[C@H]2C[C@H]3CCC[C@@H]3CN2)c1", "relative_enthalpy_kcal_per_mol": 53.2}
{"isomer": "NC(=O)c1c(/N=C/N2CCCC2)ccc2c1[C@H](CCO)CC2", "relative_enthalpy_kcal_per_mol": 0.0}
{"isomer": "CNc1ccc2cncnc2c1CO[C@@H]1CC[C@H](OC)CC1", "relative_enthalpy_kcal_per_mol": 23.7}